Calculated positions (pm) and forces (nN, ±0.014), a distorted molecule. Atoms in the order of the SMILES, hydrogens last

CO[C@@H]1C=C(C)C1:

Energy above the relaxed shape: 406 zJ

| atom | x (pm) | y (pm) | z (pm) | Fx (nN) | Fy (nN) | Fz (nN) |
| --- | --- | --- | --- | --- | --- | --- |
| C1 | -170.9 | 63.6 | 228.9 | 12.075 | 3.440 | -6.330 |
| O2 | -158.6 | 11.8 | 93.4 | -4.499 | -1.383 | 1.708 |
| C3 | -62.0 | 56.9 | 10.9 | 1.828 | 11.470 | 9.010 |
| C4 | -58.1 | 16.2 | -117.4 | 2.409 | -5.921 | -8.285 |
| C5 | 65.3 | -36.0 | -106.4 | 1.263 | -3.296 | -5.475 |
| C6 | 162.6 | -119.6 | -205.7 | -6.372 | 5.841 | 0.654 |
| C7 | 83.4 | 3.8 | 33.2 | -0.877 | -4.181 | 2.427 |
| H8 | -71.2 | 32.1 | 273.7 | -1.606 | 1.126 | 0.104 |
| H9 | -238.7 | 18.7 | 281.7 | -7.032 | -3.683 | 3.616 |
| H10 | -170.0 | 173.5 | 222.1 | -0.812 | -0.656 | 0.591 |
| H11 | -54.0 | 184.3 | 6.6 | -0.771 | -4.132 | 1.242 |
| H12 | -121.0 | 5.5 | -200.3 | -2.100 | 0.606 | -1.207 |
| H13 | 249.0 | -60.4 | -200.1 | 2.347 | 1.019 | -1.391 |
| H14 | 108.7 | -126.3 | -305.8 | 1.986 | -0.379 | 2.179 |
| H15 | 181.2 | -204.2 | -150.9 | 0.487 | -4.094 | 0.955 |
| H16 | 77.6 | -93.6 | 102.1 | 1.078 | 3.842 | -1.532 |
| H17 | 165.6 | 72.6 | 39.5 | 0.593 | 0.385 | 1.736 |